## Calculated electron affinities of radicals (gas phase, 298.15 K, from a machine-learned potential, ±0.02 eV)

radical: anion | electron affinity (eV)
- [O]C#CCC1CCC1: [O-]C#CCC1CCC1 | 2.174